# Computed tautomeric equilibria (isolated molecules, 298.15 K, ±2 kJ/mol)

tautomer A               tautomer B                  ΔH (A to B) (kJ/mol)  ΔG (A to B) (kJ/mol)
O=C1CC(c2ccco2)C(=O)O1   O=C1CC(c2ccco2)=C(O)O1      55                    57
O=C1CC(c2ccco2)C(=O)O1   O=C1OC(O)=CC1c1ccco1        90                    89
O=C1CC(c2cccs2)C(=O)O1   Oc1cc(-c2cccs2)c(O)o1       128                   123
O=C1CC(c2cccs2)C(=O)O1   O=C1OC(O)=CC1c1cccs1        84                    83
O=C1CC(c2cccs2)C(=O)O1   O=C1CC(c2cccs2)=C(O)O1      61                    60
O=C1CC(c2ccncc2)C(=O)O1  O=C1OC(O)=CC1c1ccncc1       82                    81
O=C1CC(c2ccncc2)C(=O)O1  O=C1CC(=C2C=CNC=C2)C(=O)O1  21                    21
O=C1CC(c2ccncc2)C(=O)O1  Oc1cc(-c2ccncc2)c(O)o1      126                   123
O=C1CC(c2ccncc2)C(=O)O1  O=C1CC(c2ccncc2)=C(O)O1     58                    57